Calculated proton affinities (gas phase, 298.15 K, ±1.9 kJ/mol)

O=CCN=CCS

{"ion_formed": "O=CC[NH+]=CCS", "atom": "N", "proton_affinity_kj_per_mol": 914}
{"ion_formed": "O=CCN=CC[SH2+]", "atom": "S", "proton_affinity_kj_per_mol": 810}

O=CCN=CC[N+](=O)[O-]

{"ion_formed": "O=CC[NH+]=CC[N+](=O)[O-]", "atom": "N", "proton_affinity_kj_per_mol": 885}

O=[N+]([O-])CC=NCF

{"ion_formed": "O=[N+]([O-])CC=[NH+]CF", "atom": "N", "proton_affinity_kj_per_mol": 851}

O=[N+]([O-])CN=CCS

{"ion_formed": "O=[N+]([O-])C[NH+]=CCS", "atom": "N", "proton_affinity_kj_per_mol": 867}